Relaxed molecules: calculated positions (Å); atoms in the order of the SMILES, hydrogens last

17
C4H8N2O2S
C 1.109 1.632 0.144
N 0.429 0.389 -0.179
C 1.381 -0.692 -0.374
C -0.540 0.055 0.841
C -1.497 -0.989 0.343
S -2.041 -2.300 1.078
N -1.994 -0.649 -1.023
O -1.683 -1.383 -1.939
O -2.682 0.355 -1.086
H 1.676 1.566 1.084
H 0.382 2.436 0.230
H 1.802 1.877 -0.657
H 1.965 -0.900 0.535
H 0.859 -1.602 -0.668
H 2.067 -0.424 -1.174
H -1.133 0.944 1.065
H -0.097 -0.314 1.776

Bonds of each atom but hydrogen, with their lengths:
C1: N2 1.453, H10 1.100, H11 1.087, H12 1.087
N2: C1 1.453, C3 1.454, C4 1.446
C3: N2 1.454, H13 1.100, H14 1.090, H15 1.087
C4: N2 1.446, C5 1.501, H16 1.092, H17 1.098
C5: C4 1.501, S6 1.598, N7 1.493
S6: C5 1.598
N7: C5 1.493, O8 1.214, O9 1.219
O8: N7 1.214
O9: N7 1.219

Double bonds: C5=S6, N7=O8

SMILES: CN(C)CC(=S)[N+](=O)[O-]

---

15
C7H5NS2
C -1.908 1.575 1.251
C -2.490 1.593 0.016
S -1.587 0.692 -1.126
C -0.399 0.271 0.051
C 0.739 -0.556 -0.300
C 1.065 -1.110 -1.509
N 2.214 -1.856 -1.548
C 2.771 -1.877 -0.373
S 1.942 -0.996 0.852
C -0.709 0.816 1.272
H -2.318 2.080 2.111
H -3.397 2.086 -0.285
H 0.482 -0.995 -2.410
H 3.688 -2.399 -0.150
H -0.097 0.677 2.151

Bonds of each atom but hydrogen, with their lengths:
C1: C2 1.365, C10 1.419, H11 1.078
C2: C1 1.365, S3 1.712, H12 1.075
S3: C2 1.712, C4 1.725
C4: S3 1.725, C5 1.450, C10 1.373
C5: C4 1.450, C6 1.369, S9 1.723
C6: C5 1.369, N7 1.370, H13 1.079
N7: C6 1.370, C8 1.301
C8: N7 1.301, S9 1.722, H14 1.078
S9: C5 1.723, C8 1.722
C10: C1 1.419, C4 1.373, H15 1.080

Aromatic bonds: C1:C2, C1:C10, C2:S3, S3:C4, C4:C10, C5:C6, C5:S9, C6:N7, N7:C8, C8:S9

SMILES: c1csc(-c2cncs2)c1

---

30
C10H18O2
C 3.496 -2.141 1.467
C 2.549 -0.988 1.246
O 2.132 -0.324 2.170
C 2.167 -0.704 -0.191
C 1.070 0.328 -0.362
C 0.805 0.687 -1.840
C -0.716 0.925 -1.955
C -1.253 0.876 -0.519
C -2.725 0.508 -0.438
C -3.276 0.523 0.972
O -3.160 1.849 1.474
C -0.299 -0.100 0.165
H 3.761 -2.208 2.517
H 4.392 -2.015 0.861
H 3.021 -3.070 1.148
H 3.083 -0.383 -0.700
H 1.885 -1.649 -0.667
H 1.361 1.229 0.182
H 1.383 1.560 -2.140
H 1.115 -0.135 -2.489
H -1.179 0.123 -2.534
H -0.962 1.862 -2.452
H -1.117 1.858 -0.055
H -2.872 -0.493 -0.855
H -3.313 1.200 -1.046
H -4.323 0.207 0.966
H -2.715 -0.175 1.601
H -3.435 1.851 2.391
H -0.346 -0.079 1.252
H -0.525 -1.121 -0.171

Bonds of each atom but hydrogen, with their lengths:
C1: C2 1.508, H13 1.085, H14 1.089, H15 1.091
C2: C1 1.508, O3 1.212, C4 1.514
O3: C2 1.212
C4: C2 1.514, C5 1.516, H16 1.096, H17 1.095
C5: C4 1.516, C6 1.544, C12 1.528, H18 1.092
C6: C5 1.544, C7 1.544, H19 1.089, H20 1.092
C7: C6 1.544, C8 1.534, H21 1.092, H22 1.089
C8: C7 1.534, C9 1.519, C12 1.527, H23 1.095
C9: C8 1.519, C10 1.514, H24 1.094, H25 1.093
C10: C9 1.514, O11 1.423, H26 1.094, H27 1.094
O11: C10 1.423, H28 0.957
C12: C5 1.528, C8 1.527, H29 1.088, H30 1.098

Double bond: C2=O3

SMILES: CC(=O)C[C@H]1CC[C@@H](CCO)C1

---

25
C8H14O2S
C -3.689 2.030 -1.280
C -2.174 2.214 -1.231
C -1.477 0.966 -0.787
C -0.726 0.869 0.310
C -0.046 -0.366 0.765
C 0.328 -1.461 -0.181
C 1.403 -0.570 0.384
S 2.464 -1.206 1.621
C 3.636 -2.164 0.712
O 3.164 -0.111 2.225
O 1.698 -2.109 2.435
H -4.081 1.803 -0.289
H -4.183 2.929 -1.647
H -3.958 1.206 -1.942
H -1.917 3.033 -0.559
H -1.817 2.493 -2.226
H -1.630 0.084 -1.402
H -0.590 1.743 0.939
H -0.278 -0.695 1.770
H 0.112 -1.337 -1.230
H 0.283 -2.470 0.201
H 1.871 0.170 -0.249
H 3.118 -2.966 0.196
H 4.159 -1.514 0.015
H 4.330 -2.566 1.445

Bonds of each atom but hydrogen, with their lengths:
C1: C2 1.527, H12 1.090, H13 1.089, H14 1.091
C2: C1 1.527, C3 1.497, H15 1.090, H16 1.093
C3: C2 1.497, C4 1.333, H17 1.086
C4: C3 1.333, C5 1.481, H18 1.085
C5: C4 1.481, C6 1.495, C7 1.512, H19 1.083
C6: C5 1.495, C7 1.506, H20 1.078, H21 1.080
C7: C5 1.512, C6 1.506, S8 1.749, H22 1.080
S8: C7 1.749, C9 1.766, O10 1.433, O11 1.437
C9: S8 1.766, H23 1.085, H24 1.087, H25 1.087
O10: S8 1.433
O11: S8 1.437

Double bonds: C3=C4, S8=O10, S8=O11

SMILES: CC/C=C/[C@H]1C[C@@H]1S(C)(=O)=O

---

20
C5H13NSi
C -1.972 -1.446 -0.270
C -0.715 -1.129 -0.593
C 0.328 -2.178 -0.840
C -0.265 0.301 -0.688
C 0.656 0.708 0.481
N 0.057 0.563 1.810
Si 1.260 2.483 0.320
H -2.716 -0.679 -0.098
H -2.288 -2.476 -0.185
H 0.781 -2.047 -1.824
H -0.097 -3.179 -0.784
H 1.136 -2.111 -0.108
H 0.272 0.452 -1.630
H -1.138 0.959 -0.700
H 1.546 0.073 0.458
H -0.730 1.193 1.909
H -0.318 -0.372 1.924
H 2.342 2.767 1.280
H 1.745 2.730 -1.054
H 0.120 3.388 0.589

Bonds of each atom but hydrogen, with their lengths:
C1: C2 1.336, H8 1.082, H9 1.081
C2: C1 1.336, C3 1.500, C4 1.502
C3: C2 1.500, H10 1.091, H11 1.089, H12 1.092
C4: C2 1.502, C5 1.543, H13 1.095, H14 1.093
C5: C4 1.543, N6 1.465, Si7 1.882, H15 1.094
N6: C5 1.465, H16 1.013, H17 1.014
Si7: C5 1.882, H18 1.474, H19 1.478, H20 1.480

Double bond: C1=C2

SMILES: C=C(C)C[C@H](N)[SiH3]

---

27
C14H11ClO
O -3.464 -0.090 0.212
C -2.352 -0.226 -0.234
C -1.088 0.215 0.484
C -0.398 1.238 -0.387
C -0.371 2.577 -0.003
C 0.222 3.538 -0.817
C 0.785 3.168 -2.031
C 0.756 1.835 -2.428
C 0.170 0.876 -1.612
C -0.246 -1.001 0.832
C 1.148 -0.962 0.801
C 1.901 -2.070 1.171
C 1.254 -3.229 1.575
Cl 2.189 -4.610 2.037
C -0.130 -3.293 1.619
C -0.871 -2.177 1.249
H -2.188 -0.691 -1.223
H -1.415 0.697 1.407
H -0.815 2.868 0.941
H 0.240 4.571 -0.501
H 1.245 3.913 -2.666
H 1.193 1.541 -3.372
H 0.169 -0.161 -1.920
H 1.656 -0.063 0.484
H 2.981 -2.037 1.148
H -0.620 -4.201 1.939
H -1.951 -2.227 1.297

Bonds of each atom but hydrogen, with their lengths:
O1: C2 1.206
C2: O1 1.206, C3 1.519, H17 1.105
C3: C2 1.519, C4 1.510, C10 1.519, H18 1.091
C4: C3 1.510, C5 1.393, C9 1.398
C5: C4 1.393, C6 1.392, H19 1.083
C6: C5 1.392, C7 1.388, H20 1.080
C7: C6 1.388, C8 1.391, H21 1.082
C8: C7 1.391, C9 1.389, H22 1.081
C9: C4 1.398, C8 1.389, H23 1.082
C10: C3 1.519, C11 1.395, C16 1.396
C11: C10 1.395, C12 1.390, H24 1.080
C12: C11 1.390, C13 1.387, H25 1.081
C13: C12 1.387, Cl14 1.731, C15 1.386
Cl14: C13 1.731
C15: C13 1.386, C16 1.390, H26 1.080
C16: C10 1.396, C15 1.390, H27 1.082

Double bond: O1=C2
Aromatic bonds: C4:C5, C4:C9, C5:C6, C6:C7, C7:C8, C8:C9, C10:C11, C10:C16, C11:C12, C12:C13, C13:C15, C15:C16

SMILES: O=C[C@H](c1ccccc1)c1ccc(Cl)cc1